Vibrations of C(=N/[C@H]1C[C@@H](CCCc2ccccc2)CN1)/c1cc[nH]c1, C18H23N3 (computed, gas phase, harmonic):

Frequencies (harmonic, cm-1): 12, 18, 26, 34, 56, 62, 89, 110, 131, 154, 179, 212, 237, 266, 284, 329, 344, 386, 410, 424, 445, 506, 525, 535, 557, 584, 605, 629, 632, 641, 669, 711, 724, 741, 760, 766, 815, 828, 855, 857, 861, 869, 892, 905, 909, 925, 956, 966, 973, 986, 990, 1003, 1014, 1019, 1024, 1044, 1050, 1075, 1084, 1096, 1097, 1118, 1127, 1142, 1157, 1168, 1172, 1187, 1198, 1201, 1224, 1236, 1252, 1282, 1286, 1299, 1311, 1326, 1335, 1337, 1346, 1354, 1364, 1374, 1393, 1395, 1400, 1417, 1439, 1456, 1473, 1486, 1488, 1492, 1494, 1507, 1526, 1528, 1533, 1590, 1632, 1654, 1666, 2985, 2986, 3012, 3023, 3029, 3034, 3042, 3056, 3066, 3076, 3087, 3098, 3104, 3164, 3167, 3184, 3193, 3206, 3243, 3248, 3277, 3532, 3686
Zero-point energy: 10.399 eV
Entropy at 298.15 K (vibrations below 60 cm^-1 counted as 60): 596.9 J/(mol K)
Rotational constants (GHz): 0.622, 0.103, 0.095